## Geometry of C=C/C=N/C(C)(C)C, C7H13N (calculated, gas phase, Å, at the energy minimum)

Rotational constants (GHz): 4.244, 1.011, 0.994

21
C7H13N
H -3.27 -0.38 3.41
H -0.17 0.54 1.54
C 0.61 -0.03 -0.88
C -2.09 -0.47 1.66
C -0.87 -0.08 0.97
H 0.54 -1.72 -2.22
H -0.27 -0.28 -2.83
H 1.55 1.80 -1.53
H 2.73 -0.33 -0.63
H 1.50 -0.35 -2.82
C 0.67 1.49 -0.97
H -1.66 0.53 3.46
H 1.88 -0.11 0.89
H -0.21 1.87 -1.49
C 0.60 -0.63 -2.27
H -2.78 -1.08 1.09
C -2.36 -0.09 2.91
H 1.74 -1.64 0.02
H 0.71 1.96 0.01
C 1.81 -0.56 -0.10
N -0.65 -0.45 -0.23